## Calculated tautomeric equilibria (gas phase, 298.15 K, ±0.014 to 0.03 eV)

tautomer A: tautomer B, ΔH (A to B) (eV), ΔG (A to B) (eV), B at equilibrium (%)
O=C(O)C1OC1F: OC(O)=C1OC1F, 1.693, 1.653, <1
CC(C)CC(=O)Cc1ccc(C(F)(F)F)cc1: CC(C)CC(O)=Cc1ccc(C(F)(F)F)cc1, 0.320, 0.326, <1
CC(C)CC(=O)Cc1ccc(C(F)(F)F)cc1: CC(C)C=C(O)Cc1ccc(C(F)(F)F)cc1, 0.467, 0.460, <1
COP(=O)(OC)C1CCCC(NC(C)=O)C1: COP(=O)(OC)C1CCCC(N=C(C)O)C1, 0.574, 0.615, <1
COP(=O)(OC)C1CCCC(NC(C)=O)C1: C=C(O)NC1CCCC(P(=O)(OC)OC)C1, 1.099, 1.129, <1
CN=C(O)COC: CNC(O)=COC, 0.460, 0.474, <1
CN=C(O)COC: CNC(=O)COC, -0.636, -0.667, >99
Oc1ccc2cccc(Br)c2c1: O=C1C=Cc2cccc(Br)c2C1, 0.390, 0.364, <1
CC(CCl)c1ncns1: CC(CCl)=C1NC=NS1, 0.769, 0.724, <1
CC(CCl)c1ncns1: CC(CCl)=C1N=CNS1, 1.021, 0.971, <1
C#CC1COC(=O)C1C(F)(F)F: C#CC1COC(O)=C1C(F)(F)F, 0.859, 0.853, <1